## Calculated conformers (isolated molecules, atoms numbered as in the SMILES, hydrogens last, from a machine-learned potential, ±0.4 kJ/mol)

### C[C@@H](CF)c1nnn(/C=N/[C@]23CCCC[C@H]2CNCCC3)n1

{"conformer": "1", "shape": "C1-C2-C3-F4 -60°; C1-C2-C5-N6 -46°; N7-N8-C9-N10 -178°; C9-N10-C11-C12 151°; N10 on C11 axial; C21 on C11 equatorial; C17 on C16 axial", "energy_above_the_lowest_kj_per_mol": 0.0}
{"conformer": "2", "shape": "C1-C2-C3-F4 -176°; C1-C2-C5-N6 111°; N7-N8-C9-N10 -176°; C9-N10-C11-C12 -23°; N10 on C11 axial; C21 on C11 equatorial; C17 on C16 axial", "energy_above_the_lowest_kj_per_mol": 0.0}
{"conformer": "3", "shape": "C1-C2-C3-F4 -176°; C1-C2-C5-N6 108°; N7-N8-C9-N10 180°; C9-N10-C11-C12 148°; N10 on C11 axial; C21 on C11 equatorial; C17 on C16 axial", "energy_above_the_lowest_kj_per_mol": 1.0}
{"conformer": "4", "shape": "C1-C2-C3-F4 60°; C1-C2-C5-N6 10°; N7-N8-C9-N10 -180°; C9-N10-C11-C12 -25°; N10 on C11 axial; C21 on C11 equatorial; C17 on C16 axial", "energy_above_the_lowest_kj_per_mol": 1.4}
{"conformer": "5", "shape": "C1-C2-C3-F4 -63°; C1-C2-C5-N6 -100°; N7-N8-C9-N10 179°; C9-N10-C11-C12 2°", "energy_above_the_lowest_kj_per_mol": 6.1}

### C[C@@H](CF)c1nnn(/C=N\[C@@]23CCCC[C@@H]2CNCCC3)n1

{"conformer": "1", "shape": "C1-C2-C3-F4 -62°; C1-C2-C5-N6 -12°; N7-N8-C9-N10 175°; C9-N10-C11-C12 69°; N10 on C11 equatorial; C21 on C11 axial; C17 on C16 equatorial", "energy_above_the_lowest_kj_per_mol": 0.0}
{"conformer": "2", "shape": "C1-C2-C3-F4 59°; C1-C2-C5-N6 54°; N7-N8-C9-N10 -176°; C9-N10-C11-C12 178°; N10 on C11 axial; C21 on C11 equatorial; C17 on C16 axial", "energy_above_the_lowest_kj_per_mol": 3.6}
{"conformer": "3", "shape": "C1-C2-C3-F4 -177°; C1-C2-C5-N6 101°; N7-N8-C9-N10 176°; C9-N10-C11-C12 66°; N10 on C11 equatorial; C21 on C11 axial; C17 on C16 equatorial", "energy_above_the_lowest_kj_per_mol": 3.8}
{"conformer": "4", "shape": "C1-C2-C3-F4 -176°; C1-C2-C5-N6 101°; N7-N8-C9-N10 -7°; C9-N10-C11-C12 66°; N10 on C11 equatorial; C21 on C11 axial; C17 on C16 equatorial", "energy_above_the_lowest_kj_per_mol": 7.2}
{"conformer": "5", "shape": "C1-C2-C3-F4 -61°; C1-C2-C5-N6 90°; N7-N8-C9-N10 -5°; C9-N10-C11-C12 -180°; N10 on C11 axial; C21 on C11 equatorial; C17 on C16 axial", "energy_above_the_lowest_kj_per_mol": 8.4}

### CC(C)(C[C@@H](Cl)CO)n1cc(Cl)nc1F

{"conformer": "1", "shape": "C1-C2-C4-C5 176°; C2-C4-C5-Cl6 88°; C4-C5-C7-O8 179°; C5-C7-O8-H27 59°; C1-C2-N9-C10 122°", "energy_above_the_lowest_kj_per_mol": 0.0}
{"conformer": "2", "shape": "C1-C2-C4-C5 86°; C2-C4-C5-Cl6 179°; C4-C5-C7-O8 -52°; C5-C7-O8-H27 -64°; C1-C2-N9-C10 1°", "energy_above_the_lowest_kj_per_mol": 1.4}
{"conformer": "3", "shape": "C1-C2-C4-C5 -52°; C2-C4-C5-Cl6 171°; C4-C5-C7-O8 -180°; C5-C7-O8-H27 60°; C1-C2-N9-C10 -2°", "energy_above_the_lowest_kj_per_mol": 2.0}
{"conformer": "4", "shape": "C1-C2-C4-C5 59°; C2-C4-C5-Cl6 77°; C4-C5-C7-O8 64°; C5-C7-O8-H27 86°; C1-C2-N9-C10 -6°", "energy_above_the_lowest_kj_per_mol": 6.0}
{"conformer": "5", "shape": "C1-C2-C4-C5 -66°; C2-C4-C5-Cl6 90°; C4-C5-C7-O8 61°; C5-C7-O8-H27 72°; C1-C2-N9-C10 172°", "energy_above_the_lowest_kj_per_mol": 6.1}

### SC/C=C\c1cccc(C2CC2)c1

{"conformer": "1", "shape": "H14-S1-C2-C3 -45°; S1-C2-C3-C4 109°; C3-C4-C5-C6 141°; C8-C9-C10-C11 140°", "energy_above_the_lowest_kj_per_mol": 0.0}
{"conformer": "2", "shape": "H14-S1-C2-C3 48°; S1-C2-C3-C4 -110°; C3-C4-C5-C6 -143°; C8-C9-C10-C11 -32°", "energy_above_the_lowest_kj_per_mol": 1.6}
{"conformer": "3", "shape": "H14-S1-C2-C3 -49°; S1-C2-C3-C4 110°; C3-C4-C5-C6 143°; C8-C9-C10-C11 -71°", "energy_above_the_lowest_kj_per_mol": 4.6}
{"conformer": "4", "shape": "H14-S1-C2-C3 56°; S1-C2-C3-C4 103°; C3-C4-C5-C6 140°; C8-C9-C10-C11 -138°", "energy_above_the_lowest_kj_per_mol": 6.9}
{"conformer": "5", "shape": "H14-S1-C2-C3 62°; S1-C2-C3-C4 -114°; C3-C4-C5-C6 87°; C8-C9-C10-C11 -35°", "energy_above_the_lowest_kj_per_mol": 8.3}

### CC(C)COC(=O)OCF

{"conformer": "1", "shape": "C1-C2-C4-O5 -178°; C2-C4-O5-C6 84°; C4-O5-C6-O7 3°; O5-C6-O8-C9 176°; C6-O8-C9-F10 -83°", "energy_above_the_lowest_kj_per_mol": 0.0}
{"conformer": "2", "shape": "C1-C2-C4-O5 -176°; C2-C4-O5-C6 -179°; C4-O5-C6-O7 -1°; O5-C6-O8-C9 -176°; C6-O8-C9-F10 82°", "energy_above_the_lowest_kj_per_mol": 0.5}
{"conformer": "3", "shape": "C1-C2-C4-O5 62°; C2-C4-O5-C6 180°; C4-O5-C6-O7 -1°; O5-C6-O8-C9 -176°; C6-O8-C9-F10 83°", "energy_above_the_lowest_kj_per_mol": 1.6}
{"conformer": "4", "shape": "C1-C2-C4-O5 -178°; C2-C4-O5-C6 84°; C4-O5-C6-O7 2°; O5-C6-O8-C9 -179°; C6-O8-C9-F10 -180°", "energy_above_the_lowest_kj_per_mol": 8.8}
{"conformer": "5", "shape": "C1-C2-C4-O5 -175°; C2-C4-O5-C6 -179°; C4-O5-C6-O7 0°; O5-C6-O8-C9 180°; C6-O8-C9-F10 -180°", "energy_above_the_lowest_kj_per_mol": 9.0}

### CC(=O)Oc1ccc2ccc(C#N)nc2c1

{"conformer": "1", "shape": "C1-C2-O4-C5 -179°; C2-O4-C5-C6 61°", "energy_above_the_lowest_kj_per_mol": 0.0}
{"conformer": "2", "shape": "C1-C2-O4-C5 0°; C2-O4-C5-C6 94°", "energy_above_the_lowest_kj_per_mol": 20.2}